## Calculated isomers (isolated molecules, 298.15 K)

### C18H24FNO3S (±0.015 eV)

isomer: relative enthalpy (eV)
O=S(=O)(N/C=C\c1ccccc1F)[C@@H]1CO[C@@H]2CCCCC[C@H]2C1: 0.000
O=S(=O)(N/C=C\c1ccccc1F)[C@@H]1CO[C@@H]2CCCCC[C@@H]2C1: 0.084
O=S(=O)(N/C=C/c1ccccc1F)[C@@H]1CO[C@@H]2CCCCC[C@@H]2C1: 0.135
O=S(=O)(N/C=C/c1ccccc1F)[C@@H]1CO[C@H]2CCCCC[C@H]2C1: 0.178

### C11H14O3S (±0.03 eV)

CC(C)CC(=O)OC(=O)Cc1cccs1: 0.000
CS(=O)(=O)CC(=O)CCc1ccccc1: 0.617

### C6H4ClNO3 (±0.02 eV)

O=[N+]([O-])c1cc(O)ccc1Cl: 0.000
O=[N+]([O-])Oc1ccc(Cl)cc1: 1.027

### C9H18O2S (±0.01 eV)

CS[C@@]1(C)CCCO[C@H](CO)C1: 0.000
CS[C@@]1(C)CCCO[C@@H](CO)C1: 0.041

### C13H16N2O6S2 (±0.014 eV)

C=C[C@@H]1S[C@]1(OC)OCCc1cc(S(=O)(=O)C[N+](=O)[O-])ccn1: 0.000
C=C[C@@H]1S[C@@]1(OC)OCCc1cc(S(=O)(=O)C[N+](=O)[O-])ccn1: 0.154

### C10H10O3 (±0.01 eV)

C/C(=C\Oc1ccccc1)C(=O)O: 0.000
C/C(=C/Oc1ccccc1)C(=O)O: 0.164